## Conformers (computed, isolated molecules, atoms numbered as in the SMILES, hydrogens last, from a machine-learned potential, ±0.4 kJ/mol)

### O[C@@H](C[C@H]1CO1)[C@@H](O)C1CC1

conformer	shape	ΔE (kJ/mol)
1	H12-O1-C2-C3 -41°; O1-C2-C3-C4 70°; C2-C3-C4-C5 -126°; O1-C2-C7-O8 53°; C2-C7-O8-H20 -40°; hydrogen bond O1-H···O6 2.01 Å; hydrogen bond O8-H···O1 2.14 Å	0.0
2	H12-O1-C2-C3 -38°; O1-C2-C3-C4 66°; C2-C3-C4-C5 -126°; O1-C2-C7-O8 50°; C2-C7-O8-H20 -40°; hydrogen bond O1-H···O6 1.97 Å; hydrogen bond O8-H···O1 2.13 Å	0.5
3	H12-O1-C2-C3 -83°; O1-C2-C3-C4 174°; C2-C3-C4-C5 -147°; O1-C2-C7-O8 -68°; C2-C7-O8-H20 -82°; hydrogen bond O8-H···O6 2.06 Å	2.4
4	H12-O1-C2-C3 -81°; O1-C2-C3-C4 -165°; C2-C3-C4-C5 -149°; O1-C2-C7-O8 -54°; C2-C7-O8-H20 165°; hydrogen bond O1-H···O8 2.14 Å	2.6
5	H12-O1-C2-C3 174°; O1-C2-C3-C4 -64°; C2-C3-C4-C5 -142°; O1-C2-C7-O8 -55°; C2-C7-O8-H20 37°; hydrogen bond O8-H···O1 2.22 Å	3.8

### O[C@H](C1CC1)[C@@H](O)C[C@H]1CO1

conformer	shape	ΔE (kJ/mol)
1	H12-O1-C2-C3 172°; O1-C2-C3-C4 86°; O1-C2-C6-O7 -58°; C2-C6-O7-H20 162°; C2-C6-C8-C9 -178°; hydrogen bond O1-H···O7 2.20 Å; hydrogen bond O7-H···O11 1.89 Å	0.0
2	H12-O1-C2-C3 -40°; O1-C2-C3-C4 77°; O1-C2-C6-O7 61°; C2-C6-O7-H20 -48°; C2-C6-C8-C9 73°; hydrogen bond O7-H···O1 2.24 Å	1.0
3	H12-O1-C2-C3 78°; O1-C2-C3-C4 72°; O1-C2-C6-O7 58°; C2-C6-O7-H20 177°; C2-C6-C8-C9 174°; hydrogen bond O1-H···O7 2.20 Å; hydrogen bond O7-H···O11 1.97 Å	3.4
4	H12-O1-C2-C3 179°; O1-C2-C3-C4 -30°; O1-C2-C6-O7 -59°; C2-C6-O7-H20 112°; C2-C6-C8-C9 -66°; hydrogen bond O7-H···O11 1.94 Å	5.3
5	H12-O1-C2-C3 -39°; O1-C2-C3-C4 79°; O1-C2-C6-O7 -179°; C2-C6-O7-H20 165°; C2-C6-C8-C9 176°; hydrogen bond O7-H···O11 1.94 Å	5.4